## Deprotonation enthalpies (calculated, gas phase, 298.15 K, ±0.6 kcal/mol)

### COCCC(OC(C)=O)P(C)C

ion formed	atom	deprotonation enthalpy (kcal/mol)
[CH2-]C(=O)OC(CCOC)P(C)C	C	363.9

### NC(Br)C(=O)OC[N+](=O)[O-]

ion formed	atom	deprotonation enthalpy (kcal/mol)
NC(Br)C(=O)O[CH-][N+](=O)[O-]	C	347.6
N[C-](Br)C(=O)OC[N+](=O)[O-]	C	352.0

### CC(=O)OC(CF)c1ccccc1

ion formed	atom	deprotonation enthalpy (kcal/mol)
[CH2-]C(=O)OC(CF)c1ccccc1	C	364.1

### [N-]=[N+]=CC(=O)Cc1ccc(Cl)cc1

ion formed	atom	deprotonation enthalpy (kcal/mol)
[N-]=[N+]=CC(=O)[CH-]c1ccc(Cl)cc1	C	342.2

### CP(C)C1CCCCC(C(=O)O)C1[N+](=O)[O-]

ion formed	atom	deprotonation enthalpy (kcal/mol)
CP(C)C1CCCCC(C(=O)O)[C-]1[N+](=O)[O-]	C	329.0
CP(C)C1CCCCC(C(=O)[O-])C1[N+](=O)[O-]	O	331.3
CP(C)C1CCCC[C-](C(=O)O)C1[N+](=O)[O-]	C	346.6

### CS(=O)(=O)N1CCC(Cc2ccccc2)CC1=O

ion formed	atom	deprotonation enthalpy (kcal/mol)
CS(=O)(=O)N1CCC(Cc2ccccc2)[CH-]C1=O	C	353.8
[CH2-]S(=O)(=O)N1CCC(Cc2ccccc2)CC1=O	C	360.4